## Geometry and vibrations, computed (gas phase, Å, at the energy minimum)

### CS(=O)(=O)[C@@]1(O)NCN[C@@H]1C[C@H](CN)Cc1ncnc(O)n1, C11H20N6O4S

42
CS(=O)(=O)[C@@]1(O)NCN[C@@H]1C[C@H](CN)Cc1ncnc(O)n1
C -0.423 1.953 4.060
N 0.917 -0.681 -3.241
C 1.514 -2.007 -3.207
H 1.583 -2.436 -4.203
C -0.185 -1.962 -1.583
H 2.358 0.080 1.587
H 2.514 -1.941 -2.780
O -0.217 -2.245 -0.210
H -1.848 2.313 5.189
N -0.058 1.473 2.877
C -0.078 1.905 -0.102
H -0.504 0.170 -1.966
C 1.776 0.975 1.349
N 0.674 -2.844 -2.322
O -2.000 -1.482 -3.467
N 2.166 1.979 3.515
H -2.882 -1.975 -0.104
H 0.216 2.752 0.527
H -0.003 -0.041 0.776
N 0.378 2.442 5.001
H 1.968 -0.874 -0.548
H -2.573 -0.383 -0.873
H 2.496 1.700 0.962
H -3.918 -1.421 -1.459
H 0.148 -0.703 -3.903
C 1.255 1.508 2.649
N -1.520 1.646 -0.048
H 0.178 2.176 -1.128
C 0.706 0.649 0.318
C 1.346 -0.043 -0.886
H -0.013 -3.181 -0.128
H -2.031 2.465 -0.353
C -2.920 -1.405 -1.026
H 1.999 0.664 -1.404
S -1.889 -2.191 -2.217
O -1.730 1.937 4.309
O -2.138 -3.610 -2.201
C 1.666 2.423 4.659
C 0.324 -0.533 -1.910
H 2.365 2.810 5.388
H 0.149 -3.554 -2.818
H -1.768 1.495 0.924

Frequencies (harmonic, cm-1): 22, 31, 34, 55, 79, 83, 95, 116, 145, 164, 182, 188, 211, 217, 220, 224, 245, 272, 292, 297, 310, 327, 344, 378, 391, 423, 443, 461, 472, 509, 521, 546, 573, 578, 599, 617, 648, 658, 680, 734, 774, 810, 822, 830, 860, 892, 902, 924, 936, 962, 979, 984, 1000, 1005, 1008, 1019, 1026, 1040, 1071, 1078, 1108, 1117, 1133, 1149, 1167, 1168, 1174, 1194, 1199, 1209, 1240, 1259, 1267, 1284, 1310, 1330, 1336, 1348, 1352, 1361, 1366, 1372, 1378, 1398, 1405, 1414, 1439, 1449, 1458, 1460, 1470, 1479, 1493, 1496, 1498, 1528, 1534, 1596, 1644, 1655, 2992, 3033, 3035, 3038, 3054, 3066, 3071, 3079, 3097, 3108, 3131, 3144, 3185, 3194, 3476, 3504, 3528, 3563, 3789, 3817
Zero-point energy: 906 kJ/mol
Entropy at 298.15 K (vibrations below 60 cm^-1 counted as 60): 635.9 J/(mol K)
Rotational constants (GHz): 0.543, 0.132, 0.120

### CS(=O)(=O)[C@@]1(O)NCN[C@H]1C[C@H](CN)Cc1ncnc(O)n1, C11H20N6O4S

42
CS(=O)(=O)[C@@]1(O)NCN[C@H]1C[C@H](CN)Cc1ncnc(O)n1
O -2.251 -0.144 -2.071
O 0.286 -2.862 -1.191
H 0.135 1.336 -0.041
N 0.241 -1.598 -3.134
H 1.714 5.804 1.884
C -2.510 -2.680 -2.678
H 0.544 0.148 -4.314
H -2.221 4.337 2.447
H 2.118 -1.778 0.965
H 0.799 -2.411 -3.355
N -1.146 2.581 2.543
C 0.151 0.259 0.138
H -2.078 -3.635 -2.394
H 0.916 0.454 3.497
O -2.305 -1.817 -0.241
O 2.037 4.898 1.957
H -0.677 0.165 2.780
C 1.335 -1.458 1.655
H -0.881 -0.028 0.335
C 0.099 2.099 2.471
H 0.253 -3.164 2.073
C 0.675 -0.395 -1.141
H 2.010 -0.496 -3.547
C -0.058 -1.637 -1.722
H -0.199 0.952 -2.352
H 1.952 0.530 1.272
H -0.699 -1.908 1.659
S -1.892 -1.449 -1.574
N 0.722 0.533 -2.267
N -0.219 4.736 2.200
H 1.752 -1.534 2.662
C 0.968 4.131 2.151
H 1.695 -0.762 -0.981
C 0.298 0.621 2.613
H -2.252 -2.407 -3.694
C 0.999 0.009 1.392
C 0.939 -0.322 -3.417
H 0.183 -2.798 -0.201
H -3.586 -2.682 -2.523
N 0.188 -2.358 1.468
C -1.232 3.901 2.399
N 1.197 2.833 2.277

Frequencies (harmonic, cm-1): 17, 22, 38, 58, 61, 92, 104, 119, 159, 164, 188, 189, 211, 220, 226, 234, 260, 280, 298, 307, 327, 334, 350, 377, 408, 422, 460, 475, 501, 513, 539, 574, 579, 594, 597, 637, 647, 680, 724, 773, 804, 813, 827, 841, 857, 891, 913, 937, 963, 970, 973, 994, 1001, 1007, 1017, 1020, 1026, 1036, 1077, 1085, 1120, 1146, 1155, 1160, 1170, 1173, 1179, 1184, 1200, 1216, 1247, 1266, 1279, 1288, 1307, 1325, 1332, 1335, 1344, 1347, 1374, 1377, 1385, 1403, 1426, 1436, 1443, 1449, 1462, 1472, 1482, 1490, 1498, 1507, 1535, 1537, 1557, 1600, 1644, 1663, 3004, 3023, 3033, 3045, 3050, 3055, 3063, 3069, 3090, 3107, 3112, 3113, 3171, 3196, 3200, 3496, 3509, 3553, 3597, 3789
Zero-point energy: 907 kJ/mol
Entropy at 298.15 K (vibrations below 60 cm^-1 counted as 60): 629.7 J/(mol K)
Rotational constants (GHz): 0.465, 0.149, 0.145

### CS(=O)(=O)[C@@]1(S(=O)(=O)Nc2ccccn2)CCSC1, C10H14N2O4S3

33
CS(=O)(=O)[C@@]1(S(=O)(=O)Nc2ccccn2)CCSC1
H 1.579 -0.820 -3.088
H 0.597 2.068 1.102
C -2.299 0.575 1.524
H -2.843 0.924 0.662
C 1.485 0.161 -2.627
H 2.756 2.045 -0.418
C 2.097 -0.028 -0.225
C -0.951 0.883 1.676
C -2.125 -0.601 3.603
C -2.885 -0.199 2.509
H 2.563 -1.007 -0.327
H 1.774 0.090 0.809
C -0.801 -0.197 3.668
S 0.060 -1.599 -1.040
C -1.148 -1.681 -2.322
H -0.661 -1.547 -3.284
S 3.157 0.876 -2.484
N -0.263 1.686 0.730
C 0.912 0.006 -1.205
H -3.926 -0.478 2.430
O 1.056 -2.588 -1.335
N -0.208 0.530 2.715
O -1.489 1.110 -1.345
H -1.916 -0.938 -2.151
H 4.072 0.861 -0.276
H -1.541 -2.693 -2.244
O 0.523 2.564 -1.389
H 0.856 0.800 -3.243
O -0.600 -1.610 0.231
C 3.079 1.040 -0.682
S -0.182 1.437 -0.878
H -2.550 -1.203 4.392
H -0.179 -0.469 4.510

Frequencies (harmonic, cm-1): 21, 37, 53, 72, 84, 131, 146, 156, 182, 204, 218, 243, 267, 273, 290, 301, 309, 347, 362, 371, 390, 417, 499, 504, 510, 536, 555, 566, 594, 624, 652, 686, 714, 751, 753, 768, 784, 801, 845, 888, 899, 927, 965, 972, 980, 982, 985, 1008, 1012, 1014, 1038, 1070, 1112, 1120, 1157, 1167, 1176, 1194, 1219, 1256, 1263, 1281, 1293, 1313, 1322, 1351, 1358, 1375, 1389, 1433, 1455, 1470, 1481, 1484, 1494, 1504, 1516, 1628, 1648, 3065, 3069, 3072, 3076, 3118, 3131, 3138, 3166, 3186, 3199, 3212, 3219, 3238, 3564
Zero-point energy: 656 kJ/mol
Entropy at 298.15 K (vibrations below 60 cm^-1 counted as 60): 569.6 J/(mol K)
Rotational constants (GHz): 0.516, 0.249, 0.225

### CS(=O)(=O)[C@@]1(S(=O)(=O)Nc2ccncc2)CC[C@H](N)C1, C11H17N3O4S2

37
CS(=O)(=O)[C@@]1(S(=O)(=O)Nc2ccncc2)CC[C@H](N)C1
H -2.136 1.355 -0.325
C 0.752 -0.569 -0.455
O -2.327 -0.380 -1.476
H 1.132 0.372 -0.055
N -1.422 1.626 0.344
O -0.067 0.734 2.227
C -0.508 -0.989 0.337
O -2.399 -0.033 1.859
H -0.509 -2.068 2.260
N 3.122 -1.188 -0.469
C -0.061 -2.148 1.271
S -1.130 0.372 1.349
N 1.463 4.191 -1.346
H 1.577 -2.508 -0.839
C 1.783 -1.664 -0.178
C -0.408 2.697 -1.571
C 1.462 -2.070 1.263
S -1.749 -1.547 -0.860
C -0.421 2.467 -0.200
O -1.087 -2.515 -1.685
C 0.544 3.567 -2.086
H 3.796 -1.937 -0.391
H 0.575 3.762 -3.150
H -0.376 -3.093 0.829
H -3.711 -2.707 -0.727
C -3.018 -2.373 0.042
H -3.485 -1.674 0.726
H 0.559 -0.427 -1.516
C 0.512 3.121 0.596
H -1.113 2.199 -2.223
H 1.801 -1.285 1.942
H 0.526 2.985 1.665
H -2.598 -3.227 0.563
H 1.927 -3.010 1.555
C 1.428 3.956 -0.031
H 3.393 -0.469 0.191
H 2.171 4.473 0.562

Frequencies (harmonic, cm-1): 32, 42, 51, 58, 77, 125, 147, 157, 179, 188, 214, 246, 250, 254, 278, 290, 296, 302, 322, 344, 347, 384, 392, 420, 458, 500, 513, 528, 546, 569, 585, 609, 674, 681, 707, 748, 759, 792, 822, 830, 852, 858, 873, 899, 936, 960, 968, 979, 990, 994, 1000, 1005, 1009, 1030, 1090, 1101, 1111, 1120, 1152, 1167, 1177, 1196, 1221, 1237, 1248, 1264, 1286, 1291, 1315, 1347, 1348, 1355, 1360, 1364, 1368, 1400, 1437, 1440, 1454, 1470, 1476, 1488, 1496, 1505, 1532, 1632, 1640, 1661, 3048, 3058, 3062, 3071, 3071, 3112, 3125, 3132, 3171, 3177, 3178, 3195, 3204, 3238, 3495, 3505, 3589
Zero-point energy: 773 kJ/mol
Entropy at 298.15 K (vibrations below 60 cm^-1 counted as 60): 588.4 J/(mol K)
Rotational constants (GHz): 0.431, 0.250, 0.226

### CS(=O)(=O)[C@@]1(S(N)(=O)=O)CC[C@@H]2CCCC[C@@H]21, C10H19NO4S2

36
CS(=O)(=O)[C@@]1(S(N)(=O)=O)CC[C@@H]2CCCC[C@@H]21
H 1.137 2.375 -2.886
H -1.131 -0.618 4.204
O 1.952 -1.931 -0.764
S -0.672 1.025 -2.168
C -1.226 -1.568 2.263
H -1.642 -0.021 -0.048
O -1.484 0.038 -2.834
C -0.789 0.845 2.663
C 1.489 1.054 -0.387
H 2.470 0.718 -0.717
C 1.297 1.041 1.127
H 0.823 1.007 -3.999
H -0.321 1.586 3.313
H -1.855 1.088 2.631
H 0.561 -1.783 1.101
H -2.287 -1.347 2.107
H 1.732 1.920 1.600
C -0.636 -0.557 3.234
H -0.303 2.411 -3.934
H -0.606 1.922 0.833
H -0.314 -2.908 -1.491
O 1.765 -0.733 -2.920
H -0.705 -1.878 -2.779
S 1.157 -1.275 -1.748
C 0.379 1.772 -3.375
H 0.419 -0.790 3.400
H 1.763 0.155 1.561
C 0.354 0.143 -0.939
N 0.028 -2.328 -2.241
O -1.322 2.092 -1.463
H -0.900 -2.282 0.273
C -0.221 0.992 1.256
C -0.605 -0.139 0.276
H 1.342 2.071 -0.752
C -0.482 -1.522 0.933
H -1.167 -2.577 2.671

Frequencies (harmonic, cm-1): 46, 66, 107, 110, 142, 170, 183, 196, 215, 236, 250, 268, 282, 284, 308, 311, 341, 354, 377, 405, 446, 473, 473, 508, 535, 540, 557, 592, 626, 673, 724, 754, 782, 814, 833, 877, 888, 892, 915, 932, 961, 970, 988, 989, 1007, 1028, 1056, 1067, 1074, 1102, 1113, 1123, 1146, 1163, 1165, 1200, 1212, 1235, 1258, 1288, 1293, 1314, 1330, 1346, 1347, 1352, 1359, 1368, 1373, 1387, 1396, 1403, 1410, 1426, 1453, 1467, 1488, 1489, 1495, 1497, 1507, 1515, 1602, 3018, 3023, 3030, 3053, 3056, 3059, 3064, 3065, 3070, 3074, 3081, 3084, 3110, 3121, 3131, 3172, 3220, 3494, 3639
Zero-point energy: 794 kJ/mol
Entropy at 298.15 K (vibrations below 60 cm^-1 counted as 60): 532.5 J/(mol K)
Rotational constants (GHz): 0.611, 0.368, 0.304